## Bond dissociation enthalpy by substituent (computed, isolated molecules, 298.15 K, machine-learned potential, ±1.9 kJ/mol)

substituent: molecule, product, bond dissociation enthalpy (kJ/mol)
silyl: COC(=O)C(=O)C(=O)[SiH3], COC(=O)[C]=O + O=[C][SiH3], 262.3
isopropyl: COC(=O)C(=O)C(=O)C(C)C, COC(=O)[C]=O + CC(C)[C]=O, 298.4
acetyl: COC(=O)C(=O)C(=O)C(C)=O, COC(=O)[C]=O + CC(=O)[C]=O, 286.3
methoxy: COC(=O)C(=O)C(=O)OC, CO[C]=O + COC(=O)[C]=O, 323.0
dimethylphosphino: COC(=O)C(=O)C(=O)P(C)C, COC(=O)[C]=O + CP(C)[C]=O, 270.6
H: COC(=O)C(=O)C=O, COC(=O)[C]=O + [CH]=O, 289.1

chloro: COCCC(C)Cl, [CH2]C(Cl)CCOC + [H], 425.3
mercapto: COCCC(C)S, [CH2]C(S)CCOC + [H], 425.4
cyclopropyl: COCCC(C)C1CC1, [CH2]C(CCOC)C1CC1 + [H], 425.5
tert-butyl: COCCC(C)C(C)(C)C, [CH2]C(CCOC)C(C)(C)C + [H], 420.0
H: CCCCOC, [CH2]CCCOC + [H], 424.0
methyl: COCCC(C)C, [CH2]C(C)CCOC + [H], 425.5
bromo: COCCC(C)Br, [CH2]C(Br)CCOC + [H], 417.5
nitro: COCCC(C)[N+](=O)[O-], [CH2]C(CCOC)[N+](=O)[O-] + [H], 431.2
vinyl: C=CC(C)CCOC, [CH2]C(C=C)CCOC + [H], 426.2
fluoro: COCCC(C)F, [CH2]C(F)CCOC + [H], 431.3
methoxy: COCCC(C)OC, [CH2]C(CCOC)OC + [H], 426.5
aminomethyl: COCCC(C)CN, [CH2]C(CN)CCOC + [H], 422.6
trifluoromethyl: COCCC(C)C(F)(F)F, [CH2]C(CCOC)C(F)(F)F + [H], 429.3
methylsulfonyl: COCCC(C)S(C)(=O)=O, [CH2]C(CCOC)S(C)(=O)=O + [H], 424.8
phenyl: COCCC(C)c1ccccc1, [CH2]C(CCOC)c1ccccc1 + [H], 424.2
methoxycarbonyl: COCCC(C)C(=O)OC, [CH2]C(CCOC)C(=O)OC + [H], 430.2
cyano: COCCC(C)C#N, [CH2]C(C#N)CCOC + [H], 430.9
benzyl: COCCC(C)Cc1ccccc1, [CH2]C(CCOC)Cc1ccccc1 + [H], 425.8
ethynyl: C#CC(C)CCOC, C#CC([CH2])CCOC + [H], 429.2
ethyl: CCC(C)CCOC, [CH2]C(CC)CCOC + [H], 423.0

propynyl: CC#CC1=CC1SC, CC#CC1=[C]C1SC + [H], 440.4
chloromethyl: CSC1C=C1CCl, CSC1[C]=C1CCl + [H], 443.7
H: CSC1C=C1, CSC1[C]=C1 + [H], 445.1
4-pyridyl: CSC1C=C1c1ccncc1, CSC1[C]=C1c1ccncc1 + [H], 446.4
acetamido: CSC1C=C1NC(C)=O, CSC1[C]=C1NC(C)=O + [H], 455.4
silyl: CSC1C=C1[SiH3], CSC1[C]=C1[SiH3] + [H], 438.4
trifluoromethoxy: CSC1C=C1OC(F)(F)F, CSC1[C]=C1OC(F)(F)F + [H], 462.5
bromo: CSC1C=C1Br, CSC1[C]=C1Br + [H], 451.2